Calculated geometry and vibrations of COC(CC1CCC1)OC, C8H16O2 (gas phase, Å, at the energy minimum)

Harmonic vibrations (cm^-1): 56, 65, 99, 108, 131, 163, 172, 236, 270, 315, 326, 371, 442, 576, 632, 644, 776, 792, 833, 908, 933, 940, 966, 987, 998, 1034, 1090, 1114, 1140, 1165, 1183, 1188, 1190, 1201, 1224, 1227, 1242, 1258, 1262, 1273, 1281, 1296, 1323, 1389, 1410, 1427, 1470, 1479, 1483, 1489, 1492, 1497, 1509, 1518, 1519, 1526, 3014, 3017, 3022, 3044, 3047, 3052, 3061, 3068, 3086, 3088, 3092, 3112, 3115, 3132, 3140, 3146
Zero-point energy: 147.1 kcal/mol
Entropy at 298.15 K (vibrations below 60 cm^-1 counted as 60): 442.4 J/(mol K)
Rotational constants (GHz): 2.660, 0.673, 0.625

26
C8H16O2
C -0.57 3.48 -0.35
O -0.17 2.40 0.47
C -0.20 1.17 -0.19
C 0.06 0.09 0.84
C 0.04 -1.29 0.24
C -1.28 -1.85 -0.32
C -0.89 -3.23 0.24
C 0.09 -2.51 1.19
O 0.70 1.14 -1.28
C 2.06 1.29 -0.93
H -0.60 4.36 0.28
H 0.13 3.64 -1.17
H -1.57 3.30 -0.77
H -1.18 1.03 -0.66
H 1.00 0.30 1.35
H -0.73 0.18 1.60
H 0.82 -1.39 -0.51
H -2.14 -1.43 0.22
H -1.46 -1.76 -1.39
H -0.35 -3.82 -0.50
H -1.67 -3.85 0.68
H -0.40 -2.27 2.14
H 1.05 -2.97 1.39
H 2.60 1.47 -1.85
H 2.20 2.14 -0.26
H 2.45 0.39 -0.45